Computed conformers (gas phase, atoms numbered as in the SMILES, hydrogens last, from a machine-learned potential, ±0.004 eV)

O=C1N[C@@H](CCl)[C@@H]1C1CC1:

| conformer | shape | ΔE (eV) |
| --- | --- | --- |
| 1 | N3-C4-C5-Cl6 -68°; C4-C7-C8-C9 -142° | 0.000 |
| 2 | N3-C4-C5-Cl6 172°; C4-C7-C8-C9 -72° | 0.018 |
| 3 | N3-C4-C5-Cl6 -68°; C4-C7-C8-C9 166° | 0.037 |
| 4 | N3-C4-C5-Cl6 172°; C4-C7-C8-C9 165° | 0.053 |
| 5 | N3-C4-C5-Cl6 53°; C4-C7-C8-C9 -142° | 0.061 |

O=C1N[C@@H](CCl)[C@H]1Cl:

| conformer | shape | ΔE (eV) |
| --- | --- | --- |
| 1 | N3-C4-C5-Cl6 -69° | 0.000 |
| 2 | N3-C4-C5-Cl6 -178° | 0.050 |
| 3 | N3-C4-C5-Cl6 37° | 0.129 |

13
O=C1N[C@@H](CCl)[C@H]1Cl conformer 1, 0.000 eV
O -0.971 -2.601 0.764
C -0.551 -1.488 0.631
N 0.702 -0.952 0.522
C 0.279 0.432 0.331
C 0.608 1.005 -1.023
Cl 2.378 1.191 -1.161
C -1.176 -0.077 0.541
Cl -2.333 0.172 -0.761
H 1.618 -1.370 0.544
H 0.621 1.103 1.119
H 0.288 0.345 -1.823
H 0.164 1.988 -1.154
H -1.629 0.253 1.470

13
O=C1N[C@@H](CCl)[C@H]1Cl conformer 2, 0.050 eV
O 0.166 -2.916 -0.145
C 0.227 -1.722 -0.133
N 0.123 -0.761 -1.106
C 0.384 0.384 -0.231
C -0.739 1.391 -0.208
Cl -0.298 2.756 0.844
C 0.484 -0.640 0.938
Cl -0.726 -0.564 2.211
H 0.146 -0.850 -2.109
H 1.334 0.882 -0.428
H -0.909 1.791 -1.204
H -1.656 0.954 0.175
H 1.464 -0.704 1.397

13
O=C1N[C@@H](CCl)[C@H]1Cl conformer 3, 0.129 eV
O -2.777 -0.291 -0.001
C -1.604 -0.312 -0.226
N -0.773 0.452 -1.014
C 0.473 -0.107 -0.492
C 1.302 0.797 0.401
Cl 0.316 1.815 1.473
C -0.405 -1.194 0.188
Cl -0.173 -1.542 1.890
H -0.952 1.356 -1.420
H 1.129 -0.505 -1.268
H 1.957 0.196 1.027
H 1.902 1.471 -0.204
H -0.394 -2.135 -0.354

O=C1N[C@@H](CCl)[C@@H]1O:

| conformer | shape | ΔE (eV) |
| --- | --- | --- |
| 1 | N3-C4-C5-Cl6 -67°; C4-C7-O8-H14 -150° | 0.000 |
| 2 | N3-C4-C5-Cl6 53°; C4-C7-O8-H14 -155° | 0.048 |
| 3 | N3-C4-C5-Cl6 169°; C4-C7-O8-H14 88° | 0.074 |

14
O=C1N[C@@H](CCl)[C@@H]1O conformer 1, 0.000 eV
O 1.674 2.221 0.449
C 1.021 1.228 0.268
N 1.213 -0.099 0.531
C 0.043 -0.559 -0.223
C -0.921 -1.404 0.565
Cl -0.165 -2.966 0.984
C -0.333 0.931 -0.407
O -0.450 1.327 -1.743
H 2.020 -0.601 0.863
H 0.298 -1.026 -1.173
H -1.813 -1.622 -0.016
H -1.191 -0.922 1.500
H -1.192 1.237 0.197
H -0.206 2.255 -1.796

14
O=C1N[C@@H](CCl)[C@@H]1O conformer 2, 0.048 eV
O 2.342 1.390 -0.663
C 1.362 0.809 -0.281
N 0.591 0.890 0.845
C -0.228 -0.283 0.541
C -1.726 -0.085 0.553
Cl -2.249 1.263 -0.486
C 0.511 -0.361 -0.814
O 1.193 -1.572 -0.997
H 0.690 1.449 1.676
H 0.015 -1.150 1.159
H -2.080 0.137 1.556
H -2.219 -0.984 0.194
H -0.112 -0.089 -1.667
H 1.910 -1.414 -1.617

14
O=C1N[C@@H](CCl)[C@@H]1O conformer 3, 0.074 eV
O -0.719 -2.792 0.545
C -0.360 -1.660 0.403
N 0.750 -0.966 0.831
C 0.260 0.349 0.411
C 1.207 1.099 -0.491
Cl 0.358 2.513 -1.173
C -0.915 -0.394 -0.286
O -2.214 -0.078 0.099
H 1.436 -1.224 1.521
H -0.097 0.975 1.229
H 1.526 0.474 -1.320
H 2.079 1.473 0.040
H -0.790 -0.426 -1.371
H -2.520 0.657 -0.436

O=C1N[C@@H](CCl)[C@H]1S:

| conformer | shape | ΔE (eV) |
| --- | --- | --- |
| 1 | N3-C4-C5-Cl6 -68°; C4-C7-S8-H14 115° | 0.000 |
| 2 | N3-C4-C5-Cl6 -68°; C4-C7-S8-H14 -89° | 0.024 |
| 3 | N3-C4-C5-Cl6 177°; C4-C7-S8-H14 127° | 0.025 |
| 4 | N3-C4-C5-Cl6 38°; C4-C7-S8-H14 64° | 0.055 |

14
O=C1N[C@@H](CCl)[C@H]1S conformer 1, 0.000 eV
O 1.414 1.348 -1.907
C 0.576 0.791 -1.254
N -0.007 -0.441 -1.311
C -0.750 -0.316 -0.058
C -0.285 -1.247 1.030
Cl -0.667 -2.930 0.564
C -0.233 1.156 0.006
S 0.769 1.697 1.404
H 0.168 -1.237 -1.902
H -1.829 -0.394 -0.190
H 0.788 -1.186 1.174
H -0.793 -1.046 1.969
H -1.019 1.879 -0.198
H 1.867 1.926 0.671

14
O=C1N[C@@H](CCl)[C@H]1S conformer 2, 0.024 eV
O 1.649 0.860 -2.232
C 1.134 0.573 -1.189
N 0.691 1.302 -0.122
C 0.179 0.173 0.647
C -1.311 0.200 0.867
Cl -1.715 1.570 1.942
C 0.712 -0.746 -0.498
S -0.415 -1.740 -1.482
H 0.711 2.289 0.073
H 0.698 0.027 1.595
H -1.659 -0.707 1.352
H -1.848 0.348 -0.064
H 1.577 -1.332 -0.202
H -0.402 -2.815 -0.686

14
O=C1N[C@@H](CCl)[C@H]1S conformer 3, 0.025 eV
O -1.496 -2.157 0.918
C -0.985 -1.098 0.678
N -0.194 -0.248 1.398
C -0.023 0.740 0.331
C 1.414 0.927 -0.088
Cl 1.484 2.076 -1.447
C -0.934 -0.171 -0.550
S -0.227 -0.951 -2.015
H 0.092 -0.265 2.363
H -0.483 1.704 0.548
H 1.851 -0.009 -0.422
H 2.001 1.349 0.723
H -1.893 0.287 -0.775
H -0.608 -2.185 -1.660

14
O=C1N[C@@H](CCl)[C@H]1S conformer 4, 0.055 eV
O -1.658 0.161 2.206
C -1.227 0.103 1.092
N -1.050 1.041 0.099
C -0.265 0.176 -0.777
C 1.207 0.508 -0.923
Cl 1.952 1.066 0.598
C -0.657 -1.000 0.171
S 0.525 -2.192 0.778
H -1.041 2.045 0.187
H -0.682 0.083 -1.781
H 1.752 -0.375 -1.247
H 1.349 1.308 -1.643
H -1.470 -1.585 -0.256
H 1.265 -1.339 1.496